Torsional profiles, calculated (gas phase, the rest relaxed at each angle, atoms numbered as in the SMILES, hydrogens last, ±0.1 kcal/mol)

CSC1=NNCC1

C1-S2-C3-N4 angle (degrees),energy (kcal/mol)
0,0.0
30,1.7
60,4.3
90,4.9
120,4.0
150,3.3
180,3.8
210,3.3
240,4.0
270,4.9
300,4.3
330,1.7

C/N=C/C[SiH3]

N2-C3-C4-Si5 angle (degrees),energy (kcal/mol)
0,0.0
30,0.8
60,1.4
90,0.6
120,0.7
150,2.4
180,3.8
210,2.4
240,0.7
270,0.6
300,1.4
330,0.8

c1csc([C@@H]2CCO2)c1

S3-C4-C5-C6 angle (degrees),energy (kcal/mol)
0,1.6
30,0.5
60,0.0
90,0.5
120,1.4
150,1.7
180,1.5
210,1.2
240,0.9
270,0.7
300,1.3
330,2.2